Effects of one substituent, computed (isolated molecules, 298.15 K, from a machine-learned potential, ±0.5 kcal/mol)

Bond dissociation enthalpy

| substituent | molecule | product | bond dissociation enthalpy (kcal/mol) |
| --- | --- | --- | --- |
| 2-furyl | N=C(Cc1cccs1)c1ccco1 | N=C([CH]c1cccs1)c1ccco1 + [H] | 78.7 |
| cyclobutyl | N=C(Cc1cccs1)C1CCC1 | N=C([CH]c1cccs1)C1CCC1 + [H] | 80.5 |
| H | N=CCc1cccs1 | N=C[CH]c1cccs1 + [H] | 80.6 |
| 4-nitrophenyl | N=C(Cc1cccs1)c1ccc([N+](=O)[O-])cc1 | N=C([CH]c1cccs1)c1ccc([N+](=O)[O-])cc1 + [H] | 81.0 |
| amino | N=C(N)Cc1cccs1 | N=C(N)[CH]c1cccs1 + [H] | 82.3 |
| methoxy | COC(=N)Cc1cccs1 | COC(=N)[CH]c1cccs1 + [H] | 83.1 |
| carboxymethyl | N=C(CC(=O)O)Cc1cccs1 | N=C([CH]c1cccs1)CC(=O)O + [H] | 83.1 |
| vinyl | C=CC(=N)Cc1cccs1 | C=CC(=N)[CH]c1cccs1 + [H] | 83.3 |
| acetamido | CC(=O)NC(=N)Cc1cccs1 | CC(=O)NC(=N)[CH]c1cccs1 + [H] | 84.7 |

Deprotonation enthalpy

| substituent | molecule | product | deprotonation enthalpy (kcal/mol) |
| --- | --- | --- | --- |
| nitro | O=[N+]([O-])CCc1cccc(Br)c1 | O=[N+]([O-])[CH-]Cc1cccc(Br)c1 | 347.8 |
| formyl | O=CCCc1cccc(Br)c1 | O=C[CH-]Cc1cccc(Br)c1 | 354.1 |
| acetyl | CC(=O)CCc1cccc(Br)c1 | CC(=O)[CH-]Cc1cccc(Br)c1 | 356.9 |
| carboxy | O=C(O)CCc1cccc(Br)c1 | O=C(O)[CH-]Cc1cccc(Br)c1 | 359.7 |
| methylsulfonyl | CS(=O)(=O)CCc1cccc(Br)c1 | CS(=O)(=O)[CH-]Cc1cccc(Br)c1 | 362.0 |
| methoxycarbonyl | COC(=O)CCc1cccc(Br)c1 | COC(=O)[CH-]Cc1cccc(Br)c1 | 363.5 |
| carbamoyl | NC(=O)CCc1cccc(Br)c1 | NC(=O)[CH-]Cc1cccc(Br)c1 | 365.6 |
| cyano | N#CCCc1cccc(Br)c1 | N#C[CH-]Cc1cccc(Br)c1 | 365.9 |